Computed bond lengths and angles (gas phase, atoms numbered as in the SMILES, hydrogens last)

CO[C@]1(C[C@]23CC[C@@H]2CCCN3)CCCc2nn[nH]c2S1

bond	length (Å)
C1-O2	1.416
O2-C3	1.410
C3-C4	1.538
C4-C5	1.547
C5-C6	1.560
C6-C7	1.559
C7-C8	1.538
C8-C9	1.507
C9-C10	1.542
C10-C11	1.537
C11-N12	1.480
C3-C13	1.529
C13-C14	1.535
C14-C15	1.530
C15-C16	1.491
C16:N17	1.363
N17:N18	1.304
N18:N19	1.336
N19:C20	1.358
C20-S21	1.740
S21-C3	1.870
C8-C5	1.536
C20:C16	1.378
N12-C5	1.455

angle	value (degrees)
C1-O2-C3	117.9
O2-C3-C4	106.1
O2-C3-C13	110.9
O2-C3-S21	111.1
C4-C3-C13	114.8
C4-C3-S21	101.8
C13-C3-S21	111.7
C3-C4-C5	117.6
C4-C5-C6	109.7
C4-C5-C8	112.3
C4-C5-N12	115.0
C6-C5-C8	85.4
C6-C5-N12	123.1
C8-C5-N12	107.3

CO[C@]1(C[C@@]23CC[C@H]2CCCN3)CCCc2nn[nH]c2S1

bond	length (Å)
C1-O2	1.415
O2-C3	1.413
C3-C4	1.538
C4-C5	1.546
C5-C6	1.563
C6-C7	1.559
C7-C8	1.537
C8-C9	1.507
C9-C10	1.541
C10-C11	1.536
C11-N12	1.480
C3-C13	1.536
C13-C14	1.533
C14-C15	1.530
C15-C16	1.491
C16:N17	1.363
N17:N18	1.304
N18:N19	1.336
N19:C20	1.357
C20-S21	1.740
S21-C3	1.858
C8-C5	1.535
C20:C16	1.377
N12-C5	1.455

angle	value (degrees)
C1-O2-C3	117.7
O2-C3-C4	105.6
O2-C3-C13	109.8
O2-C3-S21	112.0
C4-C3-C13	109.2
C4-C3-S21	107.8
C13-C3-S21	112.1
C3-C4-C5	118.7
C4-C5-C6	109.3
C4-C5-C8	113.0
C4-C5-N12	114.6
C6-C5-C8	85.3
C6-C5-N12	123.6
C8-C5-N12	107.3

COC1(CC[C@]2(S(N)(=O)=O)CC[C@@](Br)(C=O)NC2)CCNCC1

bond	length (Å)
C1-O2	1.412
O2-C3	1.433
C3-C4	1.532
C4-C5	1.523
C5-C6	1.538
C6-S7	1.812
S7-N8	1.649
S7=O9	1.431
S7=O10	1.430
C6-C11	1.534
C11-C12	1.524
C12-C13	1.507
C13-Br14	2.197
C13-C15	1.507
C15=O16	1.205
C13-N17	1.349
N17-C18	1.445
C3-C19	1.532
C19-C20	1.525
C20-N21	1.456
N21-C22	1.458
C22-C23	1.523
C23-C3	1.529
C18-C6	1.541

angle	value (degrees)
C1-O2-C3	117.5
O2-C3-C4	102.8
O2-C3-C19	110.2
O2-C3-C23	112.3
C4-C3-C19	109.8
C4-C3-C23	112.8
C19-C3-C23	108.9
C3-C4-C5	113.0
C4-C5-C6	117.3
C5-C6-S7	109.7
C5-C6-C11	111.7
C5-C6-C18	106.1
S7-C6-C11	112.1
S7-C6-C18	106.6